Conformers, calculated (gas phase, atoms numbered as in the SMILES, hydrogens last, from a machine-learned potential, ±0.1 kcal/mol):

C[Si](C)(C)[C@H](O)Cc1ccnc(N)c1C(=O)O

conformer	shape	energy above the lowest (kcal/mol)
1	C1-Si2-C5-O6 57°; Si2-C5-O6-H28 164°; Si2-C5-C7-C8 177°; C5-C7-C8-C9 94°; N11-C12-N13-H33 -11°; hydrogen bond N13-H···O16 1.98 Å	0.00
2	C1-Si2-C5-O6 -180°; Si2-C5-O6-H28 172°; Si2-C5-C7-C8 -176°; C5-C7-C8-C9 -89°; N11-C12-N13-H33 -12°	0.24
3	C1-Si2-C5-O6 -65°; Si2-C5-O6-H28 172°; Si2-C5-C7-C8 54°; C5-C7-C8-C9 -105°; N11-C12-N13-H33 163°; hydrogen bond N13-H···O16 1.95 Å	0.92
4	C1-Si2-C5-O6 179°; Si2-C5-O6-H28 39°; Si2-C5-C7-C8 50°; C5-C7-C8-C9 -105°; N11-C12-N13-H33 12°; hydrogen bond N13-H···O16 2.02 Å	1.58
5	C1-Si2-C5-O6 48°; Si2-C5-O6-H28 72°; Si2-C5-C7-C8 68°; C5-C7-C8-C9 -84°; N11-C12-N13-H33 -155°; hydrogen bond N13-H···O16 2.00 Å; hydrogen bond O17-H···O6 1.68 Å	1.80

C[Si](C)(C)[C@H](O)N1CC[C@H]2SC[C@H](/C=N/O)[C@H]2C1

conformer	shape	energy above the lowest (kcal/mol)
1	C1-Si2-C5-O6 -59°; Si2-C5-O6-H29 -52°; Si2-C5-N7-C8 -161°; C12-C13-C14-N15 121°; C14-N15-O16-H39 178°; C5 on N7 equatorial; S11 on C10 equatorial; C13 on C17 axial	0.00
2	C1-Si2-C5-O6 -70°; Si2-C5-O6-H29 157°; Si2-C5-N7-C8 -168°; C12-C13-C14-N15 -111°; C14-N15-O16-H39 -180°; C5 on N7 equatorial; S11 on C10 equatorial; C13 on C17 axial	0.33
3	C1-Si2-C5-O6 174°; Si2-C5-O6-H29 -180°; Si2-C5-N7-C8 47°; C12-C13-C14-N15 124°; C14-N15-O16-H39 179°; C5 on N7 equatorial; S11 on C10 equatorial; C13 on C17 axial	1.22
4	C1-Si2-C5-O6 53°; Si2-C5-O6-H29 156°; Si2-C5-N7-C8 -165°; C12-C13-C14-N15 -3°; C14-N15-O16-H39 -180°; C5 on N7 equatorial; S11 on C10 equatorial; C13 on C17 axial	1.32
5	C1-Si2-C5-O6 174°; Si2-C5-O6-H29 -179°; Si2-C5-N7-C8 47°; C12-C13-C14-N15 -109°; C14-N15-O16-H39 -180°; C5 on N7 equatorial; S11 on C10 equatorial; C13 on C17 axial	2.30

C[Si](C)(C)[C@H](O)N1CC[C@H]2SC[C@@H](/C=N/O)[C@@H]2C1

conformer	shape	energy above the lowest (kcal/mol)
1	C1-Si2-C5-O6 42°; Si2-C5-O6-H29 156°; Si2-C5-N7-C8 -171°; C12-C13-C14-N15 -124°; C14-N15-O16-H39 -180°; C5 on N7 equatorial; S11 on C10 equatorial; C13 on C17 equatorial	0.00
2	C1-Si2-C5-O6 164°; Si2-C5-O6-H29 -50°; Si2-C5-N7-C8 -169°; C12-C13-C14-N15 -126°; C14-N15-O16-H39 -179°; C5 on N7 equatorial; S11 on C10 equatorial; C13 on C17 equatorial	0.19
3	C1-Si2-C5-O6 167°; Si2-C5-O6-H29 156°; Si2-C5-N7-C8 -170°; C12-C13-C14-N15 4°; C14-N15-O16-H39 180°; C5 on N7 equatorial; S11 on C10 equatorial; C13 on C17 equatorial	1.25
4	C1-Si2-C5-O6 -77°; Si2-C5-O6-H29 -48°; Si2-C5-N7-C8 -167°; C12-C13-C14-N15 2°; C14-N15-O16-H39 180°; C5 on N7 equatorial; S11 on C10 equatorial; C13 on C17 equatorial	1.69

C[Si](C)(C)[C@H](O)N1CC[C@@H]2SC[C@H](/C=N\O)[C@H]2C1

conformer	shape	energy above the lowest (kcal/mol)
1	C1-Si2-C5-O6 166°; Si2-C5-O6-H29 157°; Si2-C5-N7-C8 61°; C12-C13-C14-N15 146°; C14-N15-O16-H39 -177°; C5 on N7 equatorial; S11 on C10 equatorial; C13 on C17 equatorial	0.00
2	C1-Si2-C5-O6 -77°; Si2-C5-O6-H29 -50°; Si2-C5-N7-C8 64°; C12-C13-C14-N15 147°; C14-N15-O16-H39 -179°; C5 on N7 equatorial; S11 on C10 equatorial; C13 on C17 equatorial	0.50
3	C1-Si2-C5-O6 -69°; Si2-C5-O6-H29 -178°; Si2-C5-N7-C8 -86°; C12-C13-C14-N15 148°; C14-N15-O16-H39 -178°; C5 on N7 equatorial; S11 on C10 equatorial; C13 on C17 equatorial	0.55
4	C1-Si2-C5-O6 -75°; Si2-C5-O6-H29 156°; Si2-C5-N7-C8 61°; C12-C13-C14-N15 -65°; C14-N15-O16-H39 180°; C5 on N7 equatorial; S11 on C10 equatorial; C13 on C17 equatorial	2.24
5	C1-Si2-C5-O6 40°; Si2-C5-O6-H29 153°; Si2-C5-N7-C8 -166°; C12-C13-C14-N15 -65°; C14-N15-O16-H39 -177°; C5 on N7 axial; S11 on C10 equatorial; C13 on C17 equatorial	3.86

C[Si](C)(C)[C@H](O)c1c[nH]nc1C#N

conformer	shape	energy above the lowest (kcal/mol)
1	C1-Si2-C5-O6 178°; Si2-C5-O6-H24 173°; Si2-C5-C7-C8 87°	0.00
2	C1-Si2-C5-O6 -178°; Si2-C5-O6-H24 56°; Si2-C5-C7-C8 94°	1.07
3	C1-Si2-C5-O6 -57°; Si2-C5-O6-H24 -60°; Si2-C5-C7-C8 -93°	1.96
4	C1-Si2-C5-O6 -58°; Si2-C5-O6-H24 -178°; Si2-C5-C7-C8 -95°	2.09
5	C1-Si2-C5-O6 -51°; Si2-C5-O6-H24 39°; Si2-C5-C7-C8 -97°	3.34

C[Si](C)(C)[C@H](Oc1ccc([N+](=O)[O-])c(CN)c1)c1ccnnc1

conformer	shape	energy above the lowest (kcal/mol)
1	C1-Si2-C5-O6 -58°; Si2-C5-O6-C7 165°; C5-O6-C7-C8 3°; C9-C10-N11-O12 -29°; C10-C14-C15-N16 91°	0.00
2	C1-Si2-C5-O6 -177°; Si2-C5-O6-C7 166°; C5-O6-C7-C8 3°; C9-C10-N11-O12 -154°; C10-C14-C15-N16 -84°; hydrogen bond N16-H···O12 2.28 Å	0.22
3	C1-Si2-C5-O6 -58°; Si2-C5-O6-C7 167°; C5-O6-C7-C8 -178°; C9-C10-N11-O12 -21°; C10-C14-C15-N16 -168°	0.67
4	C1-Si2-C5-O6 61°; Si2-C5-O6-C7 165°; C5-O6-C7-C8 -175°; C9-C10-N11-O12 -37°; C10-C14-C15-N16 -56°	1.63
5	C1-Si2-C5-O6 -60°; Si2-C5-O6-C7 164°; C5-O6-C7-C8 4°; C9-C10-N11-O12 -38°; C10-C14-C15-N16 -57°	1.73